# Calculated bonds broken and formed (gas phase, 298.15 K, bond dissociation enthalpies in kJ/mol, machine-learned potential, ±3 kJ/mol)

OCCCCCc1ccc(C(F)(F)F)cc1 + C → CCCO + CCCc1ccc(C(F)(F)F)cc1
Broken: C-C in OCCCCCc1ccc(C(F)(F)F)cc1 373.7, C-H in C 438.0
Formed: C-C in CCCO 375.3, C-H in CCCc1ccc(C(F)(F)F)cc1 425.2
ΔH = 811.7 - 800.5 = 11.2 kJ/mol

C=C(COC=C[N+](=O)[O-])S(C)(=O)=O + S → O=[N+]([O-])C=CS + C=C(CO)S(C)(=O)=O
Broken: C-O in C=C(COC=C[N+](=O)[O-])S(C)(=O)=O 431.3, S-H in S 380.5
Formed: C-S in O=[N+]([O-])C=CS 377.7, O-H in C=C(CO)S(C)(=O)=O 446.5
ΔH = 811.8 - 824.2 = -12.4 kJ/mol